**Enthalpies of isomers of C15H26FN3O4 (computed, isolated molecules, 298.15 K, from a machine-learned potential, ±0.3 kcal/mol)**

isomer,relative enthalpy (kcal/mol)
CO[C@@]1([C@@](O)(/C=N/O)C2CCCCC2)CNCN[C@H]1C(=O)CF,0.0
CO[C@@]1([C@@](O)(/C=N\O)C2CCCCC2)CNCN[C@H]1C(=O)CF,1.9
CO[C@@]1([C@@](O)(/C=N/O)C2CCCCC2)CNCN[C@@H]1C(=O)CF,1.9
CO[C@@]1([C@@](O)(/C=N\O)C2CCCCC2)CNCN[C@@H]1C(=O)CF,7.9